Bond strengths (computed, gas phase, 298.15 K, from a machine-learned potential, ±0.5 kcal/mol)

COC(=O)N1CC(C(C)=O)CC1=O:

{"bond": "C-N", "radicals_formed": "CO[C]=O + CC(=O)C1C[N]C(=O)C1", "bond_dissociation_enthalpy_kcal_per_mol": 100.7}
{"bond": "C-H", "radicals_formed": "[CH2]OC(=O)N1CC(C(C)=O)CC1=O + [H]", "bond_dissociation_enthalpy_kcal_per_mol": 99.9}
{"bond": "C-O", "radicals_formed": "C[O] + CC(=O)C1CC(=O)N([C]=O)C1", "bond_dissociation_enthalpy_kcal_per_mol": 98.7}
{"bond": "C-H", "radicals_formed": "[CH2]C(=O)C1CC(=O)N(C(=O)OC)C1 + [H]", "bond_dissociation_enthalpy_kcal_per_mol": 96.1}
{"bond": "C-H", "radicals_formed": "COC(=O)N1[CH]C(C(C)=O)CC1=O + [H]", "bond_dissociation_enthalpy_kcal_per_mol": 95.1}
{"bond": "C-H", "radicals_formed": "COC(=O)N1CC(C(C)=O)[CH]C1=O + [H]", "bond_dissociation_enthalpy_kcal_per_mol": 94.7}
{"bond": "C-H", "radicals_formed": "COC(=O)N1C[C](C(C)=O)CC1=O + [H]", "bond_dissociation_enthalpy_kcal_per_mol": 88.6}
{"bond": "C-O", "radicals_formed": "[CH3] + CC(=O)C1CC(=O)N(C([O])=O)C1", "bond_dissociation_enthalpy_kcal_per_mol": 87.3}
{"bond": "C-C", "radicals_formed": "COC(=O)N1CC([C]=O)CC1=O + [CH3]", "bond_dissociation_enthalpy_kcal_per_mol": 85.7}
{"bond": "C-C", "radicals_formed": "COC(=O)N1C[CH]CC1=O + C[C]=O", "bond_dissociation_enthalpy_kcal_per_mol": 80.4}

C1CC2COSC2C1:

{"bond": "C-H", "radicals_formed": "[CH]1CC2COSC2C1 + [H]", "bond_dissociation_enthalpy_kcal_per_mol": 99.4}
{"bond": "C-H", "radicals_formed": "[CH]1CCC2SOCC12 + [H]", "bond_dissociation_enthalpy_kcal_per_mol": 99.2}
{"bond": "C-H", "radicals_formed": "C1C[C]2COSC2C1 + [H]", "bond_dissociation_enthalpy_kcal_per_mol": 98.8}
{"bond": "C-H", "radicals_formed": "[CH]1CCC2COSC12 + [H]", "bond_dissociation_enthalpy_kcal_per_mol": 97.4}
{"bond": "C-H", "radicals_formed": "[CH]1OSC2CCCC12 + [H]", "bond_dissociation_enthalpy_kcal_per_mol": 96.4}
{"bond": "C-H", "radicals_formed": "C1C[C]2SOCC2C1 + [H]", "bond_dissociation_enthalpy_kcal_per_mol": 92.4}

O=C1CC(F)CN1CO:

{"bond": "C-F", "radicals_formed": "O=C1C[CH]CN1CO + [F]", "bond_dissociation_enthalpy_kcal_per_mol": 112.3}
{"bond": "O-H", "radicals_formed": "[O]CN1CC(F)CC1=O + [H]", "bond_dissociation_enthalpy_kcal_per_mol": 106.8}
{"bond": "C-H", "radicals_formed": "O=C1C[C](F)CN1CO + [H]", "bond_dissociation_enthalpy_kcal_per_mol": 100.4}
{"bond": "C-H", "radicals_formed": "O=C1[CH]C(F)CN1CO + [H]", "bond_dissociation_enthalpy_kcal_per_mol": 97.8}
{"bond": "C-N", "radicals_formed": "O=C1CC(F)C[N]1 + [CH2]O", "bond_dissociation_enthalpy_kcal_per_mol": 96.6}
{"bond": "C-H", "radicals_formed": "O=C1CC(F)CN1[CH]O + [H]", "bond_dissociation_enthalpy_kcal_per_mol": 95.2}
{"bond": "C-H", "radicals_formed": "O=C1CC(F)[CH]N1CO + [H]", "bond_dissociation_enthalpy_kcal_per_mol": 92.8}
{"bond": "C-O", "radicals_formed": "[CH2]N1CC(F)CC1=O + [OH]", "bond_dissociation_enthalpy_kcal_per_mol": 91.3}